# Computed conformers (gas phase, atoms numbered as in the SMILES, hydrogens last, ±0.4 kJ/mol)

## CO[C@@H](CCC(C)=O)OC(C)=O

conformer: shape, relative energy (kJ/mol)
- 1: C1-O2-C3-C4 171°; O2-C3-C4-C5 61°; C3-C4-C5-C6 78°; C4-C5-C6-C7 -147°; O2-C3-O9-C10 156°, 0.00
- 2: C1-O2-C3-C4 171°; O2-C3-C4-C5 178°; C3-C4-C5-C6 -71°; C4-C5-C6-C7 -54°; O2-C3-O9-C10 106°, 1.72
- 3: C1-O2-C3-C4 172°; O2-C3-C4-C5 -64°; C3-C4-C5-C6 -180°; C4-C5-C6-C7 -179°; O2-C3-O9-C10 154°, 5.44
- 4: C1-O2-C3-C4 171°; O2-C3-C4-C5 55°; C3-C4-C5-C6 177°; C4-C5-C6-C7 173°; O2-C3-O9-C10 150°, 5.98
- 5: C1-O2-C3-C4 161°; O2-C3-C4-C5 -75°; C3-C4-C5-C6 58°; C4-C5-C6-C7 66°; O2-C3-O9-C10 159°, 6.67

## C#CCC(=O)O[C@@H](C)Cc1ccc(N)cc1

- 1: C2-C3-C4-O5 -129°; C3-C4-O6-C7 179°; C4-O6-C7-C8 155°; O6-C7-C9-C10 172°; C7-C9-C10-C11 104°, 0.00
- 2: C2-C3-C4-O5 165°; C3-C4-O6-C7 -179°; C4-O6-C7-C8 84°; O6-C7-C9-C10 66°; C7-C9-C10-C11 96°, 0.31
- 3: C2-C3-C4-O5 -126°; C3-C4-O6-C7 178°; C4-O6-C7-C8 86°; O6-C7-C9-C10 63°; C7-C9-C10-C11 -91°, 0.46
- 4: C2-C3-C4-O5 -11°; C3-C4-O6-C7 176°; C4-O6-C7-C8 86°; O6-C7-C9-C10 62°; C7-C9-C10-C11 -95°, 1.13
- 5: C2-C3-C4-O5 -3°; C3-C4-O6-C7 177°; C4-O6-C7-C8 86°; O6-C7-C9-C10 62°; C7-C9-C10-C11 83°, 1.14

## CNc1cc(Br)c(OC(F)(F)F)nc1C

- 1: C1-N2-C3-C4 -16°; C5-C7-O8-C9 178°; C7-O8-C9-F10 -179°, 0.00
- 2: C1-N2-C3-C4 -14°; C5-C7-O8-C9 -110°; C7-O8-C9-F10 167°, 2.78
- 3: C1-N2-C3-C4 110°; C5-C7-O8-C9 -178°; C7-O8-C9-F10 178°, 13.11

## CS(=O)(=O)[C@H]1C=C[C@@H]([N+](=O)[O-])C=C1

- 1: C1-S2-C5-C6 -64°; C7-C8-N9-O10 63°, 0.00
- 2: C1-S2-C5-C6 179°; C7-C8-N9-O10 142°, 19.15